Geometry and vibrations, calculated (isolated molecules, Å, at the energy minimum)

**CC(=O)ON(N)C(=O)O, C3H6N2O4**

15
CC(=O)ON(N)C(=O)O C3H6N2O4
N -0.937 -0.290 -0.181
N -0.766 -1.490 -0.863
H -2.695 -1.583 -0.387
C -2.017 -0.264 0.747
H -0.289 -1.274 -1.728
O 0.913 0.826 -1.565
H 1.852 1.986 1.201
O 0.235 0.151 0.483
H 2.841 1.959 -0.286
O -2.048 0.457 1.694
O -3.012 -1.070 0.373
C 1.083 0.791 -0.381
H 2.820 0.568 0.821
C 2.228 1.372 0.388
H -0.208 -2.139 -0.315

Vibrational wavenumbers, cm⁻¹: 9, 71, 91, 115, 176, 288, 350, 359, 455, 469, 563, 591, 613, 693, 711, 779, 826, 907, 957, 1022, 1050, 1075, 1183, 1249, 1296, 1336, 1409, 1415, 1480, 1486, 1687, 1830, 1883, 3069, 3147, 3186, 3454, 3569, 3671
Zero-point energy: 290 kJ/mol
Entropy at 298.15 K (vibrations below 60 cm^-1 counted as 60): 400.8 J/(mol K)
Rotational constants (GHz): 3.356, 1.081, 0.889

**CC(=O)ON(OC(F)(F)F)C(=O)O, C4H4F3NO5**

17
CC(=O)ON(OC(F)(F)F)C(=O)O C4H4F3NO5
C 1.315 -0.323 0.937
O 1.094 -1.488 0.981
O 0.623 0.568 0.116
C -0.039 0.012 -2.011
F -1.790 -0.472 1.592
H 3.040 0.909 0.984
O 1.088 0.052 -2.400
O -1.570 0.599 -0.357
F -3.467 0.483 0.635
H -0.844 -0.142 -3.666
H 1.864 1.259 2.246
N -0.368 -0.067 -0.626
F -2.657 -1.346 -0.161
O -1.141 -0.087 -2.750
H 2.870 -0.209 2.361
C 2.344 0.458 1.689
C -2.363 -0.205 0.430

Vibrational wavenumbers, cm⁻¹: 41, 42, 52, 71, 79, 98, 117, 224, 250, 320, 368, 389, 422, 498, 538, 552, 575, 584, 637, 658, 690, 709, 780, 861, 893, 930, 1014, 1038, 1072, 1115, 1193, 1210, 1260, 1271, 1314, 1408, 1425, 1481, 1485, 1855, 1880, 3070, 3147, 3188, 3796
Zero-point energy: 267 kJ/mol
Entropy at 298.15 K (vibrations below 60 cm^-1 counted as 60): 478.4 J/(mol K)
Rotational constants (GHz): 1.008, 0.712, 0.490

**CC(C)(C)N(C#N)C(=O)O, C6H10N2O2**

20
CC(C)(C)N(C#N)C(=O)O C6H10N2O2
H -0.075 -1.397 1.763
O 2.431 -0.141 -0.386
H 0.716 -0.847 -1.883
H 3.338 1.823 0.344
C 0.014 -1.585 0.694
C 1.827 0.781 0.095
C -1.855 -0.004 0.252
C -0.298 -0.583 -1.601
H -2.482 -0.848 -0.028
H 1.037 -1.867 0.463
N -0.613 2.832 1.308
O 2.395 1.923 0.512
N 0.457 0.809 0.292
H -2.198 0.875 -0.291
C -0.096 1.906 0.839
H -0.963 -1.396 -1.887
H -1.978 0.177 1.319
C -0.416 -0.356 -0.098
H -0.642 -2.416 0.437
H -0.600 0.313 -2.144

Vibrational wavenumbers, cm⁻¹: 40, 90, 147, 173, 216, 226, 257, 314, 315, 356, 364, 420, 444, 494, 504, 547, 570, 590, 711, 780, 841, 946, 952, 975, 1048, 1064, 1075, 1209, 1223, 1245, 1276, 1323, 1407, 1411, 1431, 1438, 1481, 1494, 1500, 1508, 1516, 1533, 1816, 2296, 3047, 3048, 3052, 3120, 3123, 3135, 3137, 3157, 3160, 3806
Zero-point energy: 427 kJ/mol
Entropy at 298.15 K (vibrations below 60 cm^-1 counted as 60): 418.7 J/(mol K)
Rotational constants (GHz): 1.662, 1.363, 0.897

**CC(C)(C)N(C(=O)O)C(F)F, C6H11F2NO2**

22
CC(C)(C)N(C(=O)O)C(F)F C6H11F2NO2
O -1.568 -1.118 -2.350
H -2.623 -0.885 -0.595
C -1.920 -0.537 0.147
H 1.082 0.651 2.360
C -0.481 -0.552 -1.767
H 2.563 -0.217 0.787
H -1.337 -1.167 -3.284
F -1.924 -1.408 1.185
H 1.531 2.105 0.486
H 1.612 -1.644 0.376
C 1.784 -0.598 0.127
N -0.625 -0.389 -0.411
H 2.129 -0.526 -0.897
C 0.235 0.170 1.872
C 0.514 0.217 0.369
H -0.664 0.707 2.156
H -0.201 2.247 0.160
F -2.376 0.645 0.647
C 0.696 1.670 -0.063
O 0.492 -0.254 -2.414
H 0.911 1.735 -1.126
H 0.169 -0.851 2.236

Vibrational wavenumbers, cm⁻¹: 46, 83, 103, 154, 217, 235, 254, 260, 315, 326, 363, 386, 413, 420, 435, 526, 538, 571, 602, 693, 737, 788, 863, 947, 950, 976, 1032, 1067, 1069, 1084, 1133, 1201, 1239, 1270, 1275, 1319, 1391, 1404, 1409, 1437, 1440, 1474, 1483, 1501, 1506, 1510, 1522, 1539, 1805, 3046, 3050, 3066, 3118, 3123, 3140, 3149, 3169, 3177, 3222, 3809
Zero-point energy: 469 kJ/mol
Entropy at 298.15 K (vibrations below 60 cm^-1 counted as 60): 436.3 J/(mol K)
Rotational constants (GHz): 1.237, 1.153, 0.784